**Computed vibrations (gas phase, harmonic)**

CC(=O)N/C=C\C=C\CF, C7H10FNO:

Vibrational wavenumbers, cm⁻¹: 24, 43, 58, 65, 137, 160, 169, 225, 269, 317, 435, 455, 537, 594, 619, 660, 664, 756, 821, 937, 962, 985, 994, 1002, 1043, 1058, 1075, 1122, 1188, 1253, 1272, 1273, 1298, 1340, 1404, 1418, 1431, 1477, 1496, 1510, 1522, 1685, 1721, 1770, 3040, 3057, 3082, 3134, 3156, 3162, 3167, 3188, 3235, 3659
Zero-point energy: 425.4 kJ/mol
Entropy at 298.15 K (vibrations below 60 cm^-1 counted as 60): 448.6 J/(mol K)
Rotational constants (GHz): 2.956, 0.467, 0.405

CC(=O)/C=N/OC(=O)Cc1ccc([N+](=O)[O-])cc1, C11H10N2O5:

Vibrational wavenumbers, cm⁻¹: 11, 16, 23, 52, 54, 72, 94, 97, 124, 148, 200, 242, 264, 289, 320, 347, 376, 417, 420, 488, 528, 532, 558, 578, 600, 640, 680, 693, 743, 781, 824, 836, 853, 872, 892, 916, 954, 966, 980, 987, 1000, 1036, 1037, 1055, 1111, 1130, 1135, 1199, 1224, 1251, 1266, 1318, 1338, 1342, 1351, 1387, 1409, 1450, 1468, 1477, 1482, 1535, 1588, 1650, 1656, 1657, 1757, 1849, 3058, 3084, 3131, 3145, 3154, 3174, 3192, 3192, 3236, 3236
Zero-point energy: 533.7 kJ/mol
Entropy at 298.15 K (vibrations below 60 cm^-1 counted as 60): 566.4 J/(mol K)
Rotational constants (GHz): 0.722, 0.162, 0.149

CC(=O)/C=N\OC(=O)Cc1ccc([N+](=O)[O-])cc1, C11H10N2O5:

Vibrational wavenumbers, cm⁻¹: 14, 23, 32, 37, 46, 62, 91, 131, 136, 142, 215, 228, 258, 302, 326, 355, 413, 417, 443, 483, 498, 528, 569, 612, 640, 649, 674, 685, 723, 773, 801, 833, 854, 869, 871, 881, 922, 956, 967, 987, 998, 1004, 1036, 1070, 1119, 1134, 1152, 1199, 1226, 1232, 1247, 1308, 1326, 1336, 1347, 1386, 1394, 1449, 1467, 1476, 1477, 1536, 1588, 1650, 1656, 1677, 1771, 1848, 3043, 3071, 3120, 3138, 3163, 3183, 3185, 3193, 3234, 3235
Zero-point energy: 533.1 kJ/mol
Entropy at 298.15 K (vibrations below 60 cm^-1 counted as 60): 560.4 J/(mol K)
Rotational constants (GHz): 0.639, 0.278, 0.221

C=C[C@@H](CCO)OC/C=C\C(C)C, C11H20O2:

Vibrational wavenumbers, cm⁻¹: 24, 37, 62, 74, 77, 91, 122, 180, 210, 222, 234, 248, 278, 283, 340, 355, 384, 422, 433, 501, 516, 551, 568, 650, 688, 774, 820, 844, 904, 921, 931, 935, 950, 974, 976, 990, 1008, 1022, 1038, 1068, 1093, 1114, 1135, 1136, 1174, 1184, 1198, 1243, 1251, 1272, 1306, 1318, 1327, 1336, 1345, 1360, 1390, 1401, 1401, 1404, 1419, 1443, 1462, 1465, 1475, 1490, 1496, 1508, 1513, 1514, 1520, 1692, 1700, 2973, 3001, 3028, 3030, 3039, 3045, 3054, 3091, 3092, 3102, 3107, 3111, 3115, 3121, 3128, 3139, 3153, 3161, 3234, 3760
Zero-point energy: 773.2 kJ/mol
Entropy at 298.15 K (vibrations below 60 cm^-1 counted as 60): 523.6 J/(mol K)
Rotational constants (GHz): 1.044, 0.505, 0.380

COC/C(O)=C/c1cccs1, C8H10O2S:

Vibrational wavenumbers, cm⁻¹: 42, 57, 98, 126, 140, 186, 271, 276, 323, 325, 432, 486, 536, 557, 596, 612, 687, 703, 760, 809, 827, 851, 870, 910, 920, 943, 1038, 1066, 1094, 1127, 1151, 1187, 1193, 1225, 1279, 1301, 1355, 1384, 1393, 1412, 1472, 1480, 1493, 1502, 1517, 1562, 1745, 3014, 3035, 3078, 3093, 3152, 3183, 3217, 3251, 3256, 3743
Zero-point energy: 438.6 kJ/mol
Entropy at 298.15 K (vibrations below 60 cm^-1 counted as 60): 437.8 J/(mol K)
Rotational constants (GHz): 2.584, 0.438, 0.405